# Tautomers, calculated (gas phase, 298.15 K, machine-learned potential, ±0.016 eV)

tautomer A: tautomer B; ΔH (A to B) (eV); ΔG (A to B) (eV)
O=CCC(=O)CCF: O=C(C=CO)CCF; -0.210; -0.172
O=CC=C(O)CCF: O=C(C=CO)CCF; -0.022; -0.036
O=CCC(O)=CCF: O=C(C=CO)CCF; -0.581; -0.554
OC=CC(O)=CCF: O=C(C=CO)CCF; -0.652; -0.656